**Calculated bond strengths (gas phase, 298.15 K, ±0.4 kcal/mol)**

CC(C)(F)CO

bond	radicals formed	bond dissociation enthalpy (kcal/mol)
C-F	C[C](C)CO + [F]	117.5
O-H	CC(C)(F)C[O] + [H]	106.1
C-H	[CH2]C(C)(F)CO + [H]	103.3
C-O	[CH2]C(C)(C)F + [OH]	96.5
C-H	CC(C)(F)[CH]O + [H]	96.0
C-C	[CH3] + C[C](F)CO	92.4
C-C	C[C](C)F + [CH2]O	88.1

CC(C)(F)CS

bond	radicals formed	bond dissociation enthalpy (kcal/mol)
C-F	C[C](C)CS + [F]	114.4
C-H	[CH2]C(C)(F)CS + [H]	103.3
C-H	CC(C)(F)[CH]S + [H]	94.3
C-C	[CH3] + C[C](F)CS	89.6
S-H	CC(C)(F)C[S] + [H]	86.9
C-C	C[C](C)F + [CH2]S	83.9
C-S	[CH2]C(C)(C)F + [SH]	76.1

CC(C)(F)Cc1ccccc1

bond	radicals formed	bond dissociation enthalpy (kcal/mol)
C-F	C[C](C)Cc1ccccc1 + [F]	116.3
C-H	CC(C)(F)Cc1cc[c]cc1 + [H]	113.0
C-H	CC(C)(F)Cc1c[c]ccc1 + [H]	112.6
C-H	CC(C)(F)Cc1[c]cccc1 + [H]	112.4
C-C	[CH2]C(C)(C)F + [c]1ccccc1	104.3
C-H	[CH2]C(C)(F)Cc1ccccc1 + [H]	103.6
C-C	[CH3] + C[C](F)Cc1ccccc1	91.2
C-H	CC(C)(F)[CH]c1ccccc1 + [H]	90.9
C-C	C[C](C)F + [CH2]c1ccccc1	78.2

CC(C)(N)CC(F)(F)F

bond	radicals formed	bond dissociation enthalpy (kcal/mol)
C-F	CC(C)(N)C[C](F)F + [F]	126.6
C-H	[CH2]C(C)(N)CC(F)(F)F + [H]	102.3
C-H	CC(C)(N)[CH]C(F)(F)F + [H]	102.1
N-H	CC(C)([NH])CC(F)(F)F + [H]	101.5
C-C	[CH2]C(C)(C)N + F[C](F)F	99.7
C-N	C[C](C)CC(F)(F)F + [NH2]	84.0
C-C	C[C](C)N + [CH2]C(F)(F)F	83.7
C-C	[CH3] + C[C](N)CC(F)(F)F	80.8

CC(C)(N)CC(N)=O

bond	radicals formed	bond dissociation enthalpy (kcal/mol)
N-H	CC(C)(N)CC([NH])=O + [H]	113.7
C-H	[CH2]C(C)(N)CC(N)=O + [H]	103.1
N-H	CC(C)([NH])CC(N)=O + [H]	100.9
C-N	CC(C)(N)C[C]=O + [NH2]	100.2
C-H	CC(C)(N)[CH]C(N)=O + [H]	96.5
C-C	[CH2]C(C)(C)N + N[C]=O	89.6
C-N	C[C](C)CC(N)=O + [NH2]	88.2
C-C	[CH3] + C[C](N)CC(N)=O	82.7
C-C	C[C](C)N + [CH2]C(N)=O	81.2

CC(C)(N)CCO

bond	radicals formed	bond dissociation enthalpy (kcal/mol)
O-H	CC(C)(N)CC[O] + [H]	107.4
C-H	[CH2]C(C)(N)CCO + [H]	102.1
N-H	CC(C)([NH])CCO + [H]	101.8
C-H	CC(C)(N)[CH]CO + [H]	100.7
C-O	[CH2]CC(C)(C)N + [OH]	96.7
C-H	CC(C)(N)C[CH]O + [H]	92.2
C-C	[CH2]C(C)(C)N + [CH2]O	88.9
C-N	C[C](C)CCO + [NH2]	88.8
C-C	C[C](C)N + [CH2]CO	84.6
C-C	[CH3] + C[C](N)CCO	82.9

CC(C)(N)CF

bond	radicals formed	bond dissociation enthalpy (kcal/mol)
C-F	[CH2]C(C)(C)N + [F]	113.7
C-H	[CH2]C(C)(N)CF + [H]	102.7
N-H	CC(C)([NH])CF + [H]	101.3
C-H	CC(C)(N)[CH]F + [H]	100.2
C-N	C[C](C)CF + [NH2]	86.6
C-C	C[C](C)N + [CH2]F	85.2
C-C	[CH3] + C[C](N)CF	82.4

CC(C)(N)CS

bond	radicals formed	bond dissociation enthalpy (kcal/mol)
C-H	[CH2]C(C)(N)CS + [H]	102.3
N-H	CC(C)([NH])CS + [H]	100.9
C-H	CC(C)(N)[CH]S + [H]	93.3
S-H	CC(C)(N)C[S] + [H]	86.6
C-N	C[C](C)CS + [NH2]	84.9
C-C	[CH3] + C[C](N)CS	81.0
C-C	C[C](C)N + [CH2]S	76.9
C-S	[CH2]C(C)(C)N + [SH]	75.7